Conformers of CC(C)C(C)(C)c1nnsc1F, calculated (isolated molecules, atoms numbered as in the SMILES, hydrogens last, from a machine-learned potential, ±0.4 kJ/mol):

| conformer | shape | relative energy (kJ/mol) |
| --- | --- | --- |
| 1 | C1-C2-C4-C5 -57°; C2-C4-C7-N8 62° | 0.0 |
| 2 | C1-C2-C4-C5 -177°; C2-C4-C7-N8 93° | 0.4 |
| 3 | C1-C2-C4-C5 -57°; C2-C4-C7-N8 0° | 8.7 |
| 4 | C1-C2-C4-C5 -173°; C2-C4-C7-N8 -180° | 15.2 |